Bond dissociation enthalpy by substituent, calculated (isolated molecules, 298.15 K, machine-learned potential, ±3 kJ/mol)

substituent      molecule                         product                                bond dissociation enthalpy (kJ/mol)
tert-butyl       CC(C)(C)CC(=O)Nc1cccc(Cl)c1      CC(C)(C)CC([NH])=O + Clc1c[c]ccc1      461.2
isopropyl        CC(C)CC(=O)Nc1cccc(Cl)c1         CC(C)CC([NH])=O + Clc1c[c]ccc1         461.4
hydroxymethyl    O=C(CCO)Nc1cccc(Cl)c1            [NH]C(=O)CCO + Clc1c[c]ccc1            463.8
cyclopropyl      O=C(CC1CC1)Nc1cccc(Cl)c1         [NH]C(=O)CC1CC1 + Clc1c[c]ccc1         465.0
trifluoromethyl  O=C(CC(F)(F)F)Nc1cccc(Cl)c1      [NH]C(=O)CC(F)(F)F + Clc1c[c]ccc1      465.3
acetoxy          CC(=O)OCC(=O)Nc1cccc(Cl)c1       CC(=O)OCC([NH])=O + Clc1c[c]ccc1       466.5
vinyl            C=CCC(=O)Nc1cccc(Cl)c1           C=CCC([NH])=O + Clc1c[c]ccc1           468.1
mercapto         O=C(CS)Nc1cccc(Cl)c1             [NH]C(=O)CS + Clc1c[c]ccc1             468.3
aminomethyl      NCCC(=O)Nc1cccc(Cl)c1            [NH]C(=O)CCN + Clc1c[c]ccc1            470.2
formyl           O=CCC(=O)Nc1cccc(Cl)c1           [NH]C(=O)CC=O + Clc1c[c]ccc1           471.1
nitro            O=C(C[N+](=O)[O-])Nc1cccc(Cl)c1  [NH]C(=O)C[N+](=O)[O-] + Clc1c[c]ccc1  471.6
acetyl           CC(=O)CC(=O)Nc1cccc(Cl)c1        CC(=O)CC([NH])=O + Clc1c[c]ccc1        471.9
carboxy          O=C(O)CC(=O)Nc1cccc(Cl)c1        [NH]C(=O)CC(=O)O + Clc1c[c]ccc1        472.3
ethynyl          C#CCC(=O)Nc1cccc(Cl)c1           C#CCC([NH])=O + Clc1c[c]ccc1           472.6
carbamoyl        NC(=O)CC(=O)Nc1cccc(Cl)c1        [NH]C(=O)CC(N)=O + Clc1c[c]ccc1        472.8
acetamido        CC(=O)NCC(=O)Nc1cccc(Cl)c1       CC(=O)NCC([NH])=O + Clc1c[c]ccc1       472.8
methoxycarbonyl  COC(=O)CC(=O)Nc1cccc(Cl)c1       COC(=O)CC([NH])=O + Clc1c[c]ccc1       473.3
methoxy          COCC(=O)Nc1cccc(Cl)c1            COCC([NH])=O + Clc1c[c]ccc1            477.4
fluoro           O=C(CF)Nc1cccc(Cl)c1             [NH]C(=O)CF + Clc1c[c]ccc1             477.8
dimethylamino    CN(C)CC(=O)Nc1cccc(Cl)c1         CN(C)CC([NH])=O + Clc1c[c]ccc1         480.6

substituent                molecule                     product                             bond dissociation enthalpy (kJ/mol)
silyl                      O=CC(Br)C[SiH3]              [CH]=O + [SiH3]C[CH]Br              330.5
tert-butyl                 CC(C)(C)CC(Br)C=O            CC(C)(C)C[CH]Br + [CH]=O            332.5
H                          CC(Br)C=O                    C[CH]Br + [CH]=O                    338.3
4-(trifluoromethyl)phenyl  O=CC(Br)Cc1ccc(C(F)(F)F)cc1  [CH]=O + FC(F)(F)c1ccc(C[CH]Br)cc1  339.5
4-chlorophenyl             O=CC(Br)Cc1ccc(Cl)cc1        [CH]=O + Clc1ccc(C[CH]Br)cc1        340.3
carboxymethyl              O=CC(Br)CCC(=O)O             [CH]=O + O=C(O)CC[CH]Br             341.0

substituent      molecule                               product                                      bond dissociation enthalpy (kJ/mol)
amino            COC(=O)c1cc2cccc(N)c2[nH]1             COC(=O)C1=Cc2cccc(N)c2[N]1 + [H]             372.9
acetamido        COC(=O)c1cc2cccc(NC(C)=O)c2[nH]1       COC(=O)C1=Cc2cccc(NC(C)=O)c2[N]1 + [H]       386.4
mercapto         COC(=O)c1cc2cccc(S)c2[nH]1             COC(=O)C1=Cc2cccc(S)c2[N]1 + [H]             392.8
methoxy          COC(=O)c1cc2cccc(OC)c2[nH]1            COC(=O)C1=Cc2cccc(OC)c2[N]1 + [H]            393.8
tert-butyl       COC(=O)c1cc2cccc(C(C)(C)C)c2[nH]1      COC(=O)C1=Cc2cccc(C(C)(C)C)c2[N]1 + [H]      396.5
isopropyl        COC(=O)c1cc2cccc(C(C)C)c2[nH]1         COC(=O)C1=Cc2cccc(C(C)C)c2[N]1 + [H]         398.7
vinyl            C=Cc1cccc2cc(C(=O)OC)[nH]c12           C=Cc1cccc2c1[N]C(C(=O)OC)=C2 + [H]           398.7
methyl           COC(=O)c1cc2cccc(C)c2[nH]1             COC(=O)C1=Cc2cccc(C)c2[N]1 + [H]             401.0
H                COC(=O)c1cc2ccccc2[nH]1                COC(=O)C1=Cc2ccccc2[N]1 + [H]                404.0
methylthio       COC(=O)c1cc2cccc(SC)c2[nH]1            COC(=O)C1=Cc2cccc(SC)c2[N]1 + [H]            404.6
acetoxy          COC(=O)c1cc2cccc(OC(C)=O)c2[nH]1       COC(=O)C1=Cc2cccc(OC(C)=O)c2[N]1 + [H]       407.6
fluoro           COC(=O)c1cc2cccc(F)c2[nH]1             COC(=O)C1=Cc2cccc(F)c2[N]1 + [H]             407.6
hydroxymethyl    COC(=O)c1cc2cccc(CO)c2[nH]1            COC(=O)C1=Cc2cccc(CO)c2[N]1 + [H]            409.5
chloro           COC(=O)c1cc2cccc(Cl)c2[nH]1            COC(=O)C1=Cc2cccc(Cl)c2[N]1 + [H]            412.3
bromo            COC(=O)c1cc2cccc(Br)c2[nH]1            COC(=O)C1=Cc2cccc(Br)c2[N]1 + [H]            412.9
acetyl           COC(=O)c1cc2cccc(C(C)=O)c2[nH]1        COC(=O)C1=Cc2cccc(C(C)=O)c2[N]1 + [H]        424.1
methylsulfonyl   COC(=O)c1cc2cccc(S(C)(=O)=O)c2[nH]1    COC(=O)C1=Cc2cccc(S(C)(=O)=O)c2[N]1 + [H]    424.2
methoxycarbonyl  COC(=O)c1cc2cccc(C(=O)OC)c2[nH]1       COC(=O)C1=Cc2cccc(C(=O)OC)c2[N]1 + [H]       436.5
carboxy          COC(=O)c1cc2cccc(C(=O)O)c2[nH]1        COC(=O)C1=Cc2cccc(C(=O)O)c2[N]1 + [H]        437.9
nitro            COC(=O)c1cc2cccc([N+](=O)[O-])c2[nH]1  COC(=O)C1=Cc2cccc([N+](=O)[O-])c2[N]1 + [H]  441.8